**Bond lengths and angles, computed (gas phase, atoms numbered as in the SMILES, hydrogens last)**

CSc1nc(-c2ccccc2)cs1:

bond: length (Å)
C1-S2: 1.798
S2-C3: 1.743
C3:N4: 1.298
N4:C5: 1.384
C5-C6: 1.470
C6:C7: 1.398
C7:C8: 1.388
C8:C9: 1.392
C9:C10: 1.390
C10:C11: 1.390
C5:C12: 1.365
C12:S13: 1.715
S13:C3: 1.733
C11:C6: 1.396
C1-H14: 1.086
C1-H15: 1.087
C1-H16: 1.085
C7-H17: 1.081
C8-H18: 1.081
C9-H19: 1.081
C10-H20: 1.081
C11-H21: 1.080
C12-H22: 1.076

angle: value (degrees)
C1-S2-C3: 99.0
S2-C3-N4: 125.2
S2-C3-S13: 119.7
N4-C3-S13: 115.1
C3-N4-C5: 110.8
N4-C5-C6: 119.1
N4-C5-C12: 114.6
C6-C5-C12: 126.3
C5-C6-C7: 121.2
C5-C6-C11: 120.0
C7-C6-C11: 118.9
C6-C7-C8: 120.6
C7-C8-C9: 120.2
C8-C9-C10: 119.6

O=C(N[C@]12CCCOCC[C@@]1(S)CCSC2)[C@]12CCS[C@@H]1NCO2:

bond: length (Å)
O1=C2: 1.224
C2-N3: 1.350
N3-C4: 1.467
C4-C5: 1.548
C5-C6: 1.533
C6-C7: 1.526
C7-O8: 1.415
O8-C9: 1.406
C9-C10: 1.531
C10-C11: 1.551
C11-S12: 1.853
C11-C13: 1.537
C13-C14: 1.519
C14-S15: 1.804
S15-C16: 1.801
C2-C17: 1.560
C17-C18: 1.510
C18-C19: 1.550
C19-S20: 1.865
S20-C21: 1.807
C21-N22: 1.447
N22-C23: 1.488
C23-O24: 1.430
C11-C4: 1.569
C21-C17: 1.511
C16-C4: 1.543
O24-C17: 1.423
N3-H25: 1.017
C5-H26: 1.087
C5-H27: 1.086
C6-H28: 1.091
C6-H29: 1.089
C7-H30: 1.089
C7-H31: 1.096
C9-H32: 1.097
C9-H33: 1.089
C10-H34: 1.095
C10-H35: 1.088
S12-H36: 1.336
C13-H37: 1.093
C13-H38: 1.090
C14-H39: 1.089
C14-H40: 1.090
C16-H41: 1.090
C16-H42: 1.088
C18-H43: 1.085
C18-H44: 1.088
C19-H45: 1.086
C19-H46: 1.086
C21-H47: 1.095
N22-H48: 1.010
C23-H49: 1.091
C23-H50: 1.091

angle: value (degrees)
O1-C2-N3: 124.5
O1-C2-C17: 118.7
N3-C2-C17: 116.7
C2-N3-C4: 123.8
N3-C4-C5: 109.9
N3-C4-C11: 107.4
N3-C4-C16: 107.4
C5-C4-C11: 113.1
C5-C4-C16: 108.1
C11-C4-C16: 110.8
C4-C5-C6: 116.4
C5-C6-C7: 112.6
C6-C7-O8: 113.9
C7-O8-C9: 115.6

C=C(C(N)=O)[C@]1(O)C[C@H]([C@H](O)OC/C=N\O)CN1C[N+](=O)[O-]:

bond: length (Å)
C1=C2: 1.334
C2-C3: 1.498
C3-N4: 1.352
C3=O5: 1.227
C2-C6: 1.520
C6-O7: 1.420
C6-C8: 1.552
C8-C9: 1.536
C9-C10: 1.525
C10-O11: 1.398
C10-O12: 1.406
O12-C13: 1.416
C13-C14: 1.499
C14=N15: 1.273
N15-O16: 1.411
C9-C17: 1.522
C17-N18: 1.463
N18-C19: 1.410
C19-N20: 1.530
N20=O21: 1.217
N20-O22: 1.221
N18-C6: 1.447
C1-H23: 1.081
C1-H24: 1.080
N4-H25: 1.004
N4-H26: 1.002
O7-H27: 0.972
C8-H28: 1.090
C8-H29: 1.087
C9-H30: 1.088
C10-H31: 1.096
O11-H32: 0.969
C13-H33: 1.089
C13-H34: 1.093
C14-H35: 1.081
O16-H36: 0.959
C17-H37: 1.096
C17-H38: 1.089
C19-H39: 1.090
C19-H40: 1.086

angle: value (degrees)
C1-C2-C3: 121.2
C1-C2-C6: 124.5
C3-C2-C6: 114.3
C2-C3-N4: 116.5
C2-C3-O5: 121.9
N4-C3-O5: 121.6
C2-C6-O7: 109.5
C2-C6-C8: 111.8
C2-C6-N18: 112.8
O7-C6-C8: 111.7
O7-C6-N18: 107.6
C8-C6-N18: 103.4
C6-C8-C9: 106.1
C8-C9-C10: 111.7